**Bond dissociation enthalpies of CC1(NC(=O)Nc2csnn2)CCC(NNC=O)C1 (computed, gas phase, 298.15 K, machine-learned potential, ±0.7 kcal/mol)**

bond: radicals formed, bond dissociation enthalpy (kcal/mol)
C-H: CC1(NC(=O)Nc2[c]snn2)CCC(NNC=O)C1 + [H] (hydrogen atom), 119.7
C-N: CC1(NC([NH])=O)CCC(NNC=O)C1 + [c]1csnn1, 118.6
N-H: CC1([N]C(=O)Nc2csnn2)CCC(NNC=O)C1 + [H] (hydrogen atom), 109.9
C-N: CC1([NH])CCC(NNC=O)C1 + O=[C]Nc1csnn1, 103.4
C-H: [CH2]C1(NC(=O)Nc2csnn2)CCC(NNC=O)C1 + [H] (hydrogen atom), 103.2
N-H: CC1(NC(=O)[N]c2csnn2)CCC(NNC=O)C1 + [H] (hydrogen atom), 100.7
C-H: CC1(NC(=O)Nc2csnn2)C[CH]C(NNC=O)C1 + [H] (hydrogen atom), 100.4
C-H: CC1(NC(=O)Nc2csnn2)[CH]CC(NNC=O)C1 + [H] (hydrogen atom), 99.4
C-H: CC1(NC(=O)Nc2csnn2)[CH]C(NNC=O)CC1 + [H] (hydrogen atom), 98.0
C-H: CC1(NC(=O)Nc2csnn2)CC[C](NNC=O)C1 + [H] (hydrogen atom), 96.9
C-N: C[C]1CCC(NNC=O)C1 + [NH]C(=O)Nc1csnn1, 95.8
C-H: CC1(NC(=O)Nc2csnn2)CCC(NN[C]=O)C1 + [H] (hydrogen atom), 94.9
C-N: CC1(N[C]=O)CCC(NNC=O)C1 + [NH]c1csnn1, 89.4
N-H: CC1(NC(=O)Nc2csnn2)CCC([N]NC=O)C1 + [H] (hydrogen atom), 87.7
N-H: CC1(NC(=O)Nc2csnn2)CCC(N[N]C=O)C1 + [H] (hydrogen atom), 87.5
C-N: CC1(NC(=O)Nc2csnn2)CCC(N[NH])C1 + [CH]=O (formyl radical), 86.0
C-C: [CH3] (methyl radical) + O=CNNC1CC[C](NC(=O)Nc2csnn2)C1, 83.7
N-N: CC1(NC(=O)Nc2csnn2)CCC([NH])C1 + [NH]C=O, 80.4
C-N: CC1(NC(=O)Nc2csnn2)C[CH]CC1 + [NH]NC=O, 73.4